# Reaction enthalpies from bond strengths (computed, isolated molecules, 298.15 K, bond dissociation enthalpies in kJ/mol, ±2 kJ/mol)

COC(=O)c1cc(C(F)(F)F)[nH]n1 + [H][H] (hydrogen) -> FC(F)(F)c1ccn[nH]1 + COC=O (methyl formate); broken C-C in COC(=O)c1cc(C(F)(F)F)[nH]n1 463.4, H-H in [H][H] (hydrogen) 435.4; formed C-H in FC(F)(F)c1ccn[nH]1 494.7, C-H in COC=O (methyl formate) 415.9; ΔH 898.8 - 910.6 = -11.8 kJ/mol

C[Si](C)(C)COCc1ccc(N)cc1 + CCl (chloromethane) -> C[Si](C)(C)C + Nc1ccc(COCCl)cc1; broken Si-C in C[Si](C)(C)COCc1ccc(N)cc1 353.6, C-Cl in CCl (chloromethane) 349.7; formed Si-C in C[Si](C)(C)C 389.1, C-Cl in Nc1ccc(COCCl)cc1 354.0; ΔH 703.3 - 743.1 = -39.8 kJ/mol

Nc1cccc(NCCO)c1 + C (methane) -> CNc1cccc(N)c1 + CCO (ethanol); broken N-C in Nc1cccc(NCCO)c1 310.2, C-H in C (methane) 438.0; formed N-C in CNc1cccc(N)c1 300.6, C-H in CCO (ethanol) 426.3; ΔH 748.2 - 726.9 = 21.3 kJ/mol

COC(=O)c1cscc1OC(C)=O + S (hydrogen sulfide) -> CC(=O)Oc1cscc1S + COC=O (methyl formate); broken C-C in COC(=O)c1cscc1OC(C)=O 466.1, S-H in S (hydrogen sulfide) 380.5; formed C-S in CC(=O)Oc1cscc1S 384.8, C-H in COC=O (methyl formate) 415.9; ΔH 846.6 - 800.7 = 45.9 kJ/mol

CC(=O)CCN(C=O)CN + C (methane) -> CC=O (acetaldehyde) + CC(=O)CCNCN; broken C-N in CC(=O)CCN(C=O)CN 396.4, C-H in C (methane) 438.0; formed C-C in CC=O (acetaldehyde) 353.0, N-H in CC(=O)CCNCN 395.1; ΔH 834.4 - 748.1 = 86.3 kJ/mol